**Conformers of CCS(=O)(=O)[C@]1(OC)Cc2nsc(C(=O)NC(F)F)c21 (computed, isolated molecules, atoms numbered as in the SMILES, hydrogens last, ±0.004 eV)**

conformer,shape,relative energy (eV)
1,C1-C2-S3-O4 28°; C2-S3-C6-O7 46°; S3-C6-O7-C8 159°; S12-C13-C14-O15 16°; C13-C14-N16-C17 180°; hydrogen bond N16-H···O4 1.91 Å,0.000
2,C1-C2-S3-O4 -71°; C2-S3-C6-O7 169°; S3-C6-O7-C8 76°; S12-C13-C14-O15 18°; C13-C14-N16-C17 180°; hydrogen bond N16-H···O5 1.90 Å,0.034
3,C1-C2-S3-O4 -62°; C2-S3-C6-O7 -172°; S3-C6-O7-C8 -71°; S12-C13-C14-O15 13°; C13-C14-N16-C17 178°; hydrogen bond N16-H···O5 1.98 Å,0.076
4,C1-C2-S3-O4 -170°; C2-S3-C6-O7 -59°; S3-C6-O7-C8 -71°; S12-C13-C14-O15 -20°; C13-C14-N16-C17 179°,0.124
5,C1-C2-S3-O4 -67°; C2-S3-C6-O7 50°; S3-C6-O7-C8 -105°; S12-C13-C14-O15 16°; C13-C14-N16-C17 180°; hydrogen bond N16-H···O4 1.91 Å,0.147